**Calculated geometry (gas phase, Å, at the energy minimum)**

13
C3H7BO2
H -0.340 1.202 1.262
O -1.657 0.091 -1.329
C -1.200 -0.756 -0.376
B 1.202 -0.009 0.166
H 2.372 -0.200 0.033
C 0.251 -1.047 -0.543
H 0.518 -1.095 -1.601
O -1.906 -1.159 0.512
H -2.585 0.253 -1.118
C 0.708 1.226 0.968
H 0.466 -2.028 -0.112
H 0.842 2.089 0.301
H 1.329 1.434 1.838

Structure: CBCC(=O)O

15
C4H9BO
B -0.443 -0.989 0.031
H -1.347 1.855 -0.276
H -0.188 2.928 0.497
H 0.520 -2.757 1.014
H -1.435 -0.615 -0.523
C -0.362 2.307 -0.384
H -1.118 -3.086 0.383
H -0.324 2.929 -1.272
C 0.592 0.093 0.508
H 1.577 -0.326 0.710
O 1.633 1.323 -1.231
C -0.206 -2.510 0.241
H 0.222 -2.854 -0.712
H 0.164 0.448 1.457
C 0.714 1.253 -0.444

Structure: CBCC(C)=O

13
C3H8BCl
H 1.389 0.074 0.645
H -0.715 2.436 -0.619
C 0.492 -0.515 0.443
H -0.050 -2.325 -0.612
C -0.862 1.867 0.307
H -1.536 -0.158 -0.745
H -0.150 2.241 1.041
B -0.699 0.365 -0.067
C 0.826 -1.713 -0.418
H 1.618 -2.332 -0.007
H 0.153 -0.882 1.426
Cl 1.413 -1.163 -2.023
H -1.878 2.104 0.628

Structure: CBCCCl

12
C2H8BN
H -1.668 -0.369 0.567
H -0.458 1.854 0.401
H -0.272 -0.918 -1.862
C -0.049 0.881 0.718
C 0.521 -1.073 -1.116
H 1.619 1.051 -0.929
H 0.134 -1.802 -0.404
N -1.042 -0.032 1.285
B 0.785 0.322 -0.477
H 0.677 1.141 1.498
H -1.615 0.434 1.974
H 1.368 -1.489 -1.656

Structure: CBCN

12
C2H6BNO2
H 2.002 0.940 -0.259
H -1.737 -0.485 0.977
H 0.909 2.275 -0.476
B 0.164 0.610 0.758
C -0.706 -0.700 0.697
N -0.733 -1.290 -0.660
H 0.684 0.778 -1.419
C 0.948 1.186 -0.446
H -0.303 -1.457 1.370
O -1.608 -0.908 -1.423
O 0.160 -2.073 -0.950
H 0.220 1.125 1.831

Structure: CBC[N+](=O)[O-]

11
C2H7BO
B -0.235 -0.306 -0.388
H 1.010 -2.121 -0.056
H -0.776 2.063 0.260
C 0.031 1.715 0.903
O 0.399 0.382 0.583
H -1.124 0.238 -0.985
H 0.525 -1.855 -1.740
H 0.900 2.356 0.779
H -0.646 -2.450 -0.597
C 0.204 -1.771 -0.699
H -0.289 1.749 1.942

Structure: CBOC